Conformers, calculated (isolated molecules, atoms numbered as in the SMILES, hydrogens last, ±0.004 eV)

C=C(C)CCO[N+](=O)[O-]

{"conformer": "1", "shape": "C1-C2-C4-C5 103°; C2-C4-C5-O6 -67°; C4-C5-O6-N7 92°; C5-O6-N7-O8 -169°", "energy_above_the_lowest_ev": 0.000}
{"conformer": "2", "shape": "C1-C2-C4-C5 120°; C2-C4-C5-O6 -44°; C4-C5-O6-N7 -72°; C5-O6-N7-O8 -7°", "energy_above_the_lowest_ev": 0.006}
{"conformer": "3", "shape": "C1-C2-C4-C5 0°; C2-C4-C5-O6 180°; C4-C5-O6-N7 -180°; C5-O6-N7-O8 0°", "energy_above_the_lowest_ev": 0.008}
{"conformer": "4", "shape": "C1-C2-C4-C5 -103°; C2-C4-C5-O6 -178°; C4-C5-O6-N7 80°; C5-O6-N7-O8 4°", "energy_above_the_lowest_ev": 0.011}
{"conformer": "5", "shape": "C1-C2-C4-C5 110°; C2-C4-C5-O6 -178°; C4-C5-O6-N7 180°; C5-O6-N7-O8 1°", "energy_above_the_lowest_ev": 0.014}

COC(CC(C)C)(OC)C(C)C

{"conformer": "1", "shape": "C1-O2-C3-C4 -179°; O2-C3-C4-C5 26°; C3-C4-C5-C6 153°; O2-C3-O8-C9 -62°; O2-C3-C10-C11 51°", "energy_above_the_lowest_ev": 0.000}
{"conformer": "2", "shape": "C1-O2-C3-C4 57°; O2-C3-C4-C5 68°; C3-C4-C5-C6 175°; O2-C3-O8-C9 -57°; O2-C3-C10-C11 -177°", "energy_above_the_lowest_ev": 0.032}
{"conformer": "3", "shape": "C1-O2-C3-C4 -56°; O2-C3-C4-C5 -72°; C3-C4-C5-C6 62°; O2-C3-O8-C9 52°; O2-C3-C10-C11 -174°", "energy_above_the_lowest_ev": 0.052}
{"conformer": "4", "shape": "C1-O2-C3-C4 -66°; O2-C3-C4-C5 127°; C3-C4-C5-C6 162°; O2-C3-O8-C9 59°; O2-C3-C10-C11 59°", "energy_above_the_lowest_ev": 0.053}
{"conformer": "5", "shape": "C1-O2-C3-C4 179°; O2-C3-C4-C5 34°; C3-C4-C5-C6 150°; O2-C3-O8-C9 55°; O2-C3-C10-C11 177°", "energy_above_the_lowest_ev": 0.055}

CC(=O)NC/C=C\CCN

{"conformer": "1", "shape": "C1-C2-N4-C5 178°; C2-N4-C5-C6 143°; N4-C5-C6-C7 75°; C6-C7-C8-C9 -109°; C7-C8-C9-N10 58°; hydrogen bond N4-H···N10 2.11 Å", "energy_above_the_lowest_ev": 0.000}
{"conformer": "2", "shape": "C1-C2-N4-C5 -174°; C2-N4-C5-C6 94°; N4-C5-C6-C7 -107°; C6-C7-C8-C9 122°; C7-C8-C9-N10 -62°; hydrogen bond N10-H···O3 2.25 Å", "energy_above_the_lowest_ev": 0.066}
{"conformer": "3", "shape": "C1-C2-N4-C5 -172°; C2-N4-C5-C6 101°; N4-C5-C6-C7 -91°; C6-C7-C8-C9 102°; C7-C8-C9-N10 -171°", "energy_above_the_lowest_ev": 0.103}
{"conformer": "4", "shape": "C1-C2-N4-C5 -179°; C2-N4-C5-C6 118°; N4-C5-C6-C7 117°; C6-C7-C8-C9 102°; C7-C8-C9-N10 -66°", "energy_above_the_lowest_ev": 0.131}
{"conformer": "5", "shape": "C1-C2-N4-C5 -178°; C2-N4-C5-C6 -146°; N4-C5-C6-C7 -122°; C6-C7-C8-C9 -103°; C7-C8-C9-N10 64°", "energy_above_the_lowest_ev": 0.149}

C=C[C@@H](OC(=O)CC#CC)c1ccc(F)cc1

{"conformer": "1", "shape": "C1-C2-C3-O4 -1°; C2-C3-O4-C5 -159°; C3-O4-C5-O6 10°; O4-C5-C7-C8 72°; C2-C3-C11-C12 132°", "energy_above_the_lowest_ev": 0.000}
{"conformer": "2", "shape": "C1-C2-C3-O4 -1°; C2-C3-O4-C5 -161°; C3-O4-C5-O6 9°; O4-C5-C7-C8 69°; C2-C3-C11-C12 -55°", "energy_above_the_lowest_ev": 0.003}
{"conformer": "3", "shape": "C1-C2-C3-O4 0°; C2-C3-O4-C5 -152°; C3-O4-C5-O6 3°; O4-C5-C7-C8 -171°; C2-C3-C11-C12 -43°", "energy_above_the_lowest_ev": 0.010}
{"conformer": "4", "shape": "C1-C2-C3-O4 114°; C2-C3-O4-C5 -92°; C3-O4-C5-O6 0°; O4-C5-C7-C8 43°; C2-C3-C11-C12 47°", "energy_above_the_lowest_ev": 0.023}
{"conformer": "5", "shape": "C1-C2-C3-O4 -133°; C2-C3-O4-C5 -156°; C3-O4-C5-O6 4°; O4-C5-C7-C8 -172°; C2-C3-C11-C12 -69°", "energy_above_the_lowest_ev": 0.025}